Acidities, computed (isolated molecules, 298.15 K, from a machine-learned potential, ±0.5 kcal/mol)

COc1ccc(NC(C)=O)cn1:

ion formed	atom	deprotonation enthalpy (kcal/mol)
COc1ccc([N-]C(C)=O)cn1	N	345.2
[CH2-]C(=O)Nc1ccc(OC)nc1	C	365.5

COc1ccc(NC(C)=O)nc1:

ion formed	atom	deprotonation enthalpy (kcal/mol)
COc1ccc([N-]C(C)=O)nc1	N	352.4
[CH2-]C(=O)Nc1ccc(OC)cn1	C	366.8

COc1ccc(O)cn1:

ion formed	atom	deprotonation enthalpy (kcal/mol)
COc1ccc([O-])cn1	O	346.5

COc1ccc(OC(C)=O)cn1:

ion formed	atom	deprotonation enthalpy (kcal/mol)
[CH2-]C(=O)Oc1ccc(OC)nc1	C	359.9